Isomers of C11H20N4OS, calculated (gas phase, 298.15 K, ±0.3 kcal/mol)

isomer: relative enthalpy (kcal/mol)
CN(C)c1[nH]cnc1O[C@H]1SCCC[C@H]1CN: 0.0
CN(C)c1[nH]cnc1O[C@H]1SCCC[C@@H]1CN: 1.6